Distorted molecules, calculated positions (Å) and forces (eV/Å, ±0.009). Atoms in the order of the SMILES, hydrogens last

# C=C[C@@H](C)N/C=C/P(C)C

Energy above the relaxed shape: 2.341 eV

C1: at (-2.214, 0.201, -1.627); force (0.529, 2.401, -4.081)
C2: at (-1.263, -0.662, -1.925); force (-2.293, -0.721, 7.052)
C3: at (-0.888, -1.661, -0.833); force (-0.877, -0.887, 0.263)
C4: at (-1.459, -3.044, -1.239); force (1.980, -0.143, 0.378)
N5: at (0.560, -1.812, -0.673); force (-0.990, 1.500, 0.407)
C6: at (1.236, -0.892, 0.090); force (0.199, 2.021, 0.215)
C7: at (0.837, 0.369, 0.506); force (0.903, -3.079, -0.646)
P8: at (1.849, 1.407, 1.465); force (4.463, -2.980, -0.954)
C9: at (1.757, 2.910, 0.664); force (-4.016, -0.573, -6.549)
C10: at (0.987, 1.706, 2.871); force (-3.924, 5.174, 2.945)
H11: at (-2.401, 0.958, -2.446); force (-0.227, -0.851, 0.991)
H12: at (-2.675, 0.442, -0.733); force (-0.702, -0.305, 1.798)
H13: at (-0.764, -0.693, -2.753); force (2.599, -0.178, -4.861)
H14: at (-1.409, -1.399, 0.172); force (1.015, -0.020, -1.545)
H15: at (-2.526, -3.040, -1.296); force (-0.528, 0.094, -0.310)
H16: at (-1.161, -3.736, -0.425); force (-0.217, 0.026, -0.560)
H17: at (-0.958, -3.358, -2.192); force (-0.725, 0.095, 0.742)
H18: at (0.924, -2.730, -0.627); force (0.115, -0.764, 0.018)
H19: at (2.264, -1.126, 0.276); force (0.446, -0.416, 0.136)
H20: at (-0.143, 0.615, 0.330); force (-2.377, 0.844, -0.491)
H21: at (2.235, 3.712, 0.990); force (2.081, 3.325, 1.988)
H22: at (0.645, 3.177, 0.436); force (1.466, -0.050, 0.738)
H23: at (2.104, 2.807, -0.464); force (-0.281, -0.138, 2.213)
H24: at (-0.095, 2.136, 2.678); force (1.593, -0.822, 0.121)
H25: at (0.853, 0.963, 3.560); force (-0.151, -2.398, 1.346)
H26: at (1.400, 2.557, 3.539); force (-0.081, -1.154, -1.352)

# OC(O)/C=C\c1ccc(C(F)(F)F)cc1

Energy above the relaxed shape: 0.550 eV

O1: at (0.580, 2.433, 3.379); force (-0.007, -0.013, -0.001)
C2: at (0.677, 1.337, 2.507); force (0.008, 0.020, 0.031)
O3: at (1.802, 0.543, 2.816); force (-0.005, -0.001, -0.017)
C4: at (-0.618, 0.597, 2.634); force (0.018, -0.006, -0.049)
C5: at (-1.227, -0.109, 1.672); force (0.029, 0.013, 0.060)
C6: at (-0.765, -0.337, 0.295); force (-0.255, 0.029, 0.132)
C7: at (0.584, -0.490, -0.040); force (-0.022, -0.019, -0.087)
C8: at (0.963, -0.701, -1.360); force (0.028, 0.007, -0.015)
C9: at (-0.001, -0.771, -2.357); force (0.031, -0.001, 0.107)
C10: at (0.403, -0.950, -3.788); force (0.027, -0.005, -0.076)
F11: at (-0.476, -1.696, -4.466); force (-0.004, -0.003, 0.012)
F12: at (1.599, -1.537, -3.907); force (-0.033, 0.017, 0.020)
F13: at (0.483, 0.227, -4.430); force (0.001, -0.008, 0.017)
C14: at (-1.349, -0.643, -2.038); force (-0.266, 0.022, -0.037)
C15: at (-1.724, -0.437, -0.720); force (-3.582, 0.302, 0.835)
H16: at (1.390, 2.941, 3.297); force (0.001, -0.002, -0.006)
H17: at (0.849, 1.666, 1.482); force (-0.001, 0.003, -0.013)
H18: at (1.645, 0.136, 3.672); force (0.004, -0.005, 0.013)
H19: at (-1.098, 0.693, 3.600); force (-0.011, 0.001, 0.017)
H20: at (-2.192, -0.539, 1.910); force (-0.005, -0.003, -0.024)
H21: at (1.335, -0.475, 0.736); force (-0.001, 0.007, 0.021)
H22: at (2.007, -0.826, -1.608); force (-0.012, -0.001, 0.002)
H23: at (-2.097, -0.714, -2.814); force (0.020, 0.002, 0.013)
H24: at (-2.981, -0.326, -0.420); force (4.039, -0.354, -0.954)

# c1ccc(C[C@H]2C=C[C@@H](c3ccco3)C=C2)cc1

Energy above the relaxed shape: 0.902 eV

C1: at (0.012, -2.794, -1.414); force (-0.283, -1.347, 0.734)
C2: at (0.638, -2.992, -0.176); force (0.561, 1.405, -0.272)
C3: at (1.533, -1.972, 0.306); force (-2.233, -2.862, -0.997)
C4: at (1.783, -0.864, -0.425); force (-0.048, 1.688, -1.541)
C5: at (2.723, 0.185, 0.083); force (-0.558, 0.321, 0.727)
C6: at (2.029, 1.364, 0.833); force (-1.925, -0.477, -0.890)
C7: at (1.200, 2.221, -0.129); force (2.705, -0.211, -0.651)
C8: at (-0.078, 2.440, -0.062); force (-2.194, -1.170, 2.163)
C9: at (-0.967, 1.781, 1.069); force (1.801, 3.159, -0.413)
C10: at (-1.967, 0.948, 0.486); force (-2.777, -2.559, -1.477)
C11: at (-2.081, -0.421, 0.282); force (-0.330, 0.999, -0.293)
C12: at (-3.365, -0.640, -0.440); force (2.480, 0.477, 1.262)
C13: at (-3.883, 0.581, -0.585); force (-1.617, 1.770, -0.475)
O14: at (-3.115, 1.592, -0.046); force (0.977, -1.483, 0.317)
C15: at (-0.100, 1.061, 2.052); force (-5.397, 0.492, 0.921)
C16: at (1.144, 0.865, 1.963); force (5.684, -0.840, 0.108)
C17: at (1.136, -0.680, -1.673); force (-0.568, -1.758, 0.395)
C18: at (0.259, -1.674, -2.172); force (0.583, 1.598, -0.257)
H19: at (-0.683, -3.556, -1.772); force (0.240, 0.238, 0.037)
H20: at (0.441, -3.894, 0.400); force (0.101, 0.271, -0.066)
H21: at (1.967, -2.166, 1.230); force (0.930, 0.029, 1.481)
H22: at (3.398, -0.272, 0.793); force (0.360, -0.167, 0.145)
H23: at (3.299, 0.596, -0.722); force (0.390, 0.211, -0.455)
H24: at (2.794, 1.975, 1.247); force (0.805, 0.551, 0.365)
H25: at (1.733, 2.679, -0.987); force (-0.084, -0.319, 0.656)
H26: at (-0.588, 3.038, -0.763); force (-0.521, 0.587, -0.751)
H27: at (-1.507, 2.646, 1.568); force (0.600, -0.925, -0.270)
H28: at (-1.307, -1.158, 0.551); force (-0.677, 0.502, -0.202)
H29: at (-3.715, -1.573, -0.787); force (-0.473, -0.559, -0.233)
H30: at (-4.842, 0.947, -1.017); force (1.089, -0.496, 0.396)
H31: at (-0.699, 0.702, 2.896); force (0.488, -0.087, -0.082)
H32: at (1.702, 0.336, 2.777); force (-0.640, 0.381, -0.710)
H33: at (1.321, 0.183, -2.262); force (0.208, 0.665, -0.311)
H34: at (-0.236, -1.532, -3.147); force (0.321, -0.085, 0.639)

# N/C=C\OCc1ccc(C(F)(F)F)cc1

Energy above the relaxed shape: 0.352 eV

N1: at (2.112, -3.016, -0.622); force (-0.138, -0.123, -0.011)
C2: at (0.735, -3.247, -0.682); force (0.326, 0.417, -0.313)
C3: at (-0.108, -2.469, -1.360); force (1.133, 1.478, -1.389)
O4: at (0.443, -1.356, -2.229); force (-0.589, -4.162, 2.328)
C5: at (-0.413, -0.297, -2.159); force (-0.289, 1.588, -0.533)
C6: at (-0.402, 0.457, -0.851); force (-0.050, 0.010, 0.030)
C7: at (0.584, 0.236, 0.104); force (-0.014, 0.024, 0.014)
C8: at (0.588, 0.969, 1.288); force (0.005, -0.011, 0.001)
C9: at (-0.393, 1.923, 1.515); force (0.014, -0.011, 0.002)
C10: at (-0.380, 2.749, 2.765); force (0.019, -0.017, -0.057)
F11: at (0.101, 3.982, 2.538); force (0.001, 0.016, 0.008)
F12: at (0.377, 2.208, 3.723); force (0.004, -0.004, 0.025)
F13: at (-1.610, 2.907, 3.270); force (-0.025, 0.008, 0.023)
C14: at (-1.387, 2.149, 0.566); force (0.007, -0.001, 0.012)
C15: at (-1.389, 1.412, -0.607); force (-0.006, -0.003, 0.006)
H16: at (2.659, -3.847, -0.477); force (0.001, -0.007, 0.026)
H17: at (2.454, -2.493, -1.414); force (-0.015, 0.045, 0.010)
H18: at (0.349, -4.067, -0.098); force (-0.037, 0.010, 0.036)
H19: at (-1.180, -2.609, -1.356); force (0.074, 0.254, -0.204)
H20: at (-0.014, 0.332, -2.954); force (-0.400, 0.555, -0.004)
H21: at (-1.443, -0.559, -2.423); force (-0.024, -0.083, 0.005)
H22: at (1.340, -0.517, -0.063); force (0.009, 0.001, -0.013)
H23: at (1.351, 0.789, 2.031); force (-0.004, 0.008, 0.003)
H24: at (-2.155, 2.885, 0.754); force (-0.010, 0.007, -0.004)
H25: at (-2.170, 1.577, -1.339); force (0.011, -0.001, -0.003)

# CC(=O)N/C=C/C(=O)OCP(C)C

Energy above the relaxed shape: 7.289 eV

C1: at (-2.746, 0.130, -4.696); force (0.793, 1.853, 6.960)
C2: at (-1.508, -0.242, -3.725); force (3.798, 3.314, -32.233)
O3: at (-0.400, -0.257, -4.484); force (-2.825, -0.645, 3.459)
N4: at (-1.598, -0.305, -2.640); force (-5.383, 0.120, 25.508)
C5: at (-0.507, -0.423, -1.843); force (-4.350, -0.093, 7.952)
C6: at (-0.716, -0.477, -0.427); force (5.674, -0.209, -5.458)
C7: at (0.550, -0.817, 0.255); force (1.830, -3.263, 2.199)
O8: at (1.619, -1.305, -0.149); force (-2.916, 2.208, 0.294)
O9: at (0.246, -0.944, 1.682); force (-2.066, 1.464, -3.876)
C10: at (1.242, -1.251, 2.513); force (4.303, -3.241, -0.173)
P11: at (2.061, 0.153, 3.356); force (0.618, 0.152, 1.683)
C12: at (2.511, 1.202, 1.992); force (-3.240, 0.427, -2.983)
C13: at (0.568, 1.090, 4.068); force (4.033, -1.971, 0.803)
H14: at (-3.405, 0.765, -4.005); force (0.130, -0.978, -1.091)
H15: at (-2.496, 0.722, -5.473); force (1.433, 1.594, -2.359)
H16: at (-3.173, -0.725, -4.972); force (-2.051, -3.288, -1.145)
H17: at (-2.565, 0.004, -2.123); force (3.080, -1.289, -1.615)
H18: at (0.385, -0.680, -2.179); force (3.682, -0.823, -2.044)
H19: at (-1.501, -0.305, 0.168); force (-3.075, 0.675, 1.612)
H20: at (0.869, -1.911, 3.300); force (-0.150, 0.121, 0.014)
H21: at (2.134, -2.064, 1.893); force (-2.389, 2.691, 1.829)
H22: at (2.829, 2.210, 2.057); force (0.658, 0.850, 1.213)
H23: at (3.216, 0.702, 1.344); force (-0.024, -0.266, -0.338)
H24: at (1.472, 1.438, 1.377); force (2.316, -0.919, 0.886)
H25: at (0.305, 0.396, 4.821); force (-1.033, -0.275, 0.853)
H26: at (-0.043, 1.188, 3.278); force (-2.658, 0.808, -2.239)
H27: at (1.042, 1.947, 4.479); force (-0.189, 0.986, 0.285)

# C#C[C@@H](O)/C=C/NC(C)=O

Energy above the relaxed shape: 0.259 eV

C1: at (-2.292, -3.567, -0.466); force (-0.245, -1.543, -0.721)
C2: at (-2.143, -2.467, -0.037); force (0.373, 1.637, 0.665)
C3: at (-1.988, -1.129, 0.566); force (-0.702, 0.952, -1.421)
O4: at (-2.496, -1.118, 1.866); force (1.234, 0.844, 1.066)
C5: at (-0.562, -0.671, 0.592); force (1.242, 0.582, -0.101)
C6: at (-0.102, 0.452, -0.034); force (-2.626, -1.709, 0.314)
N7: at (1.197, 0.853, -0.062); force (1.031, -0.725, 0.885)
C8: at (1.585, 1.998, -0.710); force (-0.002, -0.612, 0.761)
C9: at (3.044, 2.262, -0.605); force (0.392, 1.883, -0.815)
O10: at (0.785, 2.686, -1.291); force (-0.085, 0.480, -0.463)
H11: at (-2.433, -4.531, -0.890); force (0.023, 0.044, 0.063)
H12: at (-2.589, -0.391, -0.056); force (0.717, -0.769, 0.397)
H13: at (-3.296, -1.595, 1.924); force (-1.189, -0.790, -0.153)
H14: at (0.138, -1.307, 1.162); force (-0.423, 0.301, -0.308)
H15: at (-0.829, 1.053, -0.595); force (0.680, -0.041, 0.211)
H16: at (1.864, 0.304, 0.506); force (-0.603, 0.761, -0.781)
H17: at (3.503, 1.933, -1.543); force (0.095, 0.010, 0.259)
H18: at (3.154, 3.377, -0.560); force (0.070, -1.026, -0.043)
H19: at (3.541, 1.824, 0.245); force (0.016, -0.283, 0.183)

# C=C(/C=C\C(=O)O)C1CCC1

Energy above the relaxed shape: 0.730 eV

C1: at (-0.802, 1.429, -1.246); force (-0.131, -1.576, 3.209)
C2: at (-0.820, 0.560, -0.156); force (-0.260, 0.226, -3.788)
C3: at (-0.942, 1.007, 1.191); force (1.712, 2.282, 2.934)
C4: at (-0.019, 1.756, 1.941); force (-1.560, -2.851, -5.060)
C5: at (1.290, 2.094, 1.336); force (0.265, -1.719, 0.090)
O6: at (1.931, 1.504, 0.491); force (-0.653, 0.260, 0.005)
O7: at (1.791, 3.083, 2.025); force (2.217, 2.415, 0.465)
C8: at (-0.855, -0.958, -0.346); force (1.945, 1.366, -1.170)
C9: at (-0.532, -1.602, -1.758); force (1.703, 1.628, 1.036)
C10: at (0.254, -2.684, -0.963); force (-1.775, -0.921, -0.241)
C11: at (0.348, -1.733, 0.223); force (1.517, 0.355, 0.137)
H12: at (-0.803, 1.062, -2.234); force (0.058, -0.317, -0.862)
H13: at (-0.837, 2.484, -1.063); force (0.059, 0.361, -0.059)
H14: at (-1.867, 0.778, 1.695); force (-0.204, -0.255, 0.167)
H15: at (-0.236, 2.031, 2.897); force (-0.407, 0.872, 2.313)
H16: at (2.701, 3.303, 1.675); force (-1.369, -0.500, 0.405)
H17: at (-1.748, -1.375, 0.004); force (-1.474, -0.537, 0.691)
H18: at (-1.382, -1.835, -2.342); force (-0.655, -0.491, -0.699)
H19: at (0.190, -0.939, -2.341); force (-0.968, -0.828, 0.718)
H20: at (1.128, -3.085, -1.418); force (0.839, -0.141, -0.229)
H21: at (-0.417, -3.548, -0.739); force (0.411, 0.610, -0.100)
H22: at (1.308, -1.139, 0.128); force (-1.203, -0.391, 0.240)
H23: at (0.294, -2.160, 1.231); force (-0.066, 0.150, -0.203)